Geometry (calculated, isolated molecules, Å, at the energy minimum):

22
C10H11F
C -1.8604 -0.0617 1.8367
H 1.6606 1.2578 0.9780
C 0.0633 1.1324 -1.2182
C 1.5928 -1.0375 -1.4498
C 0.6390 -0.0110 -2.0330
H 0.8489 0.2382 -3.0648
H 0.7836 1.9523 -1.2171
C -0.9007 0.0461 2.8370
H -0.5130 -1.6825 -1.0903
H 2.3913 -1.3753 -2.0920
H -0.8341 1.4965 -1.7218
H -2.3015 0.2202 -0.2440
C -0.2788 0.7735 0.2020
C 0.2113 -1.4207 -1.8471
C -1.5491 0.2999 0.5305
C 0.6736 0.8817 1.2156
H 1.8131 -1.0060 -0.3930
H -2.8516 -0.4221 2.0734
F 0.0681 -2.1857 -2.9752
C 0.3680 0.5206 2.5232
H -1.1419 -0.2308 3.8533
H 1.1175 0.6139 3.2966

Structure: F[C@H]1C[C@@H]1Cc1ccccc1

27
C9H13F3O2
H -0.8192 -0.9816 -2.2831
C 3.5773 -0.1171 -0.5324
O 1.6427 -1.0770 -1.6399
C -1.4378 -0.3349 1.1180
C 0.6928 2.2273 -1.2015
H -0.4834 0.1599 1.3051
H 3.4875 -1.8533 -1.7360
H 1.0342 0.0363 -0.0344
H -2.4934 1.5426 0.8249
F 1.0141 3.2288 -1.9992
H 4.6308 -0.2499 -0.3468
F -0.6028 2.3417 -0.8886
C -1.5286 -1.5685 2.0153
H -1.4767 -1.2822 3.0656
C -2.5569 0.6519 1.4471
C 2.9652 -1.0193 -1.2935
C 0.7805 -0.1487 -1.0771
C -1.5350 -0.7424 -0.3218
O 0.9883 1.0826 -1.8223
H -2.4761 -2.0854 1.8542
H -0.7221 -2.2700 1.8070
C -0.6049 -0.6568 -1.2731
H -2.5039 0.9554 2.4923
F 1.3663 2.3819 -0.0477
H 3.0912 0.7440 -0.1053
H -2.4996 -1.1532 -0.6077
H -3.5306 0.1878 1.2811

Structure: C=CO[C@H](/C=C\C(C)C)OC(F)(F)F